Reaction enthalpies from bond strengths (calculated, isolated molecules, 298.15 K, bond dissociation enthalpies in kJ/mol, from a machine-learned potential, ±2 kJ/mol)

N#COCC(N)c1nc(Cl)nc2cnccc12 + methane (C) → Cc1nc(Cl)nc2cnccc12 + N#COCCN
Broken: C-C in N#COCC(N)c1nc(Cl)nc2cnccc12 364.3, C-H in methane (C) 438.0
Formed: C-C in Cc1nc(Cl)nc2cnccc12 422.6, C-H in N#COCCN 369.3
ΔH = 802.3 - 791.9 = 10.4 kJ/mol

N#COCC1CCCNC1 + hydrogen bromide (Br) → N#COCBr + piperidine (C1CCNCC1)
Broken: C-C in N#COCC1CCCNC1 392.3, Br-H in hydrogen bromide (Br) 364.7
Formed: C-Br in N#COCBr 285.5, C-H in piperidine (C1CCNCC1) 419.2
ΔH = 757.0 - 704.7 = 52.3 kJ/mol